Computed bond dissociation enthalpies of Fc1ccc2c(-c3ccccc3)c[nH]c2c1 (isolated molecules, 298.15 K, from a machine-learned potential, ±3 kJ/mol)

bond	radicals formed	bond dissociation enthalpy (kJ/mol)
C-F	[F] (fluorine atom) + [c]1ccc2c(-c3ccccc3)c[nH]c2c1	528.9
C-C	Fc1ccc2[c]c[nH]c2c1 + [c]1ccccc1 (phenyl radical)	525.3
C-H	Fc1ccc2c(-c3ccccc3)[c][nH]c2c1 + [H] (hydrogen atom)	499.7
C-H	Fc1[c]c2[nH]cc(-c3ccccc3)c2cc1 + [H] (hydrogen atom)	486.0
C-H	Fc1[c]cc2c(-c3ccccc3)c[nH]c2c1 + [H] (hydrogen atom)	482.7
C-H	Fc1ccc2c(-c3cc[c]cc3)c[nH]c2c1 + [H] (hydrogen atom)	472.5
C-H	Fc1c[c]c2c(-c3ccccc3)c[nH]c2c1 + [H] (hydrogen atom)	472.5
C-H	Fc1ccc2c(-c3c[c]ccc3)c[nH]c2c1 + [H] (hydrogen atom)	470.4
C-H	Fc1ccc2c(-c3[c]cccc3)c[nH]c2c1 + [H] (hydrogen atom)	469.2
N-H	Fc1ccc2c(c1)[N]C=C2c1ccccc1 + [H] (hydrogen atom)	365.3